# Deprotonation enthalpies of O=[N+]([O-])c1ccc(C=NO)cc1, computed (gas phase, 298.15 K, ±0.5 kcal/mol)

| ion formed | atom | deprotonation enthalpy (kcal/mol) |
| --- | --- | --- |
| O=[N+]([O-])c1ccc(C=N[O-])cc1 | O | 338.1 |